Computed geometry and vibrations (gas phase, Å, at the energy minimum):

NC(=O)c1cc(CCl)on1, C5H5ClN2O2:

15
NC(=O)c1cc(CCl)on1 C5H5ClN2O2
N 1.3533 2.4863 -1.4010
C 1.6215 1.2551 -0.9189
O 2.7208 0.7369 -0.9105
C 0.4383 0.5285 -0.3739
C 0.4287 -0.7674 0.1981
C -0.8725 -0.9508 0.5268
C -1.6091 -2.0591 1.1686
Cl -1.9240 -1.7122 2.8944
O -1.5968 0.1352 0.1831
N -0.7551 1.0686 -0.3857
H 2.1081 3.0325 -1.7705
H 0.4214 2.8563 -1.3628
H 1.2638 -1.4281 0.3343
H -1.0250 -2.9713 1.1235
H -2.5734 -2.2105 0.6945

Harmonic vibrations (cm^-1): 40, 57, 94, 162, 185, 258, 314, 336, 409, 514, 564, 623, 654, 676, 750, 769, 789, 851, 902, 983, 1013, 1023, 1101, 1124, 1169, 1281, 1306, 1361, 1479, 1502, 1511, 1626, 1646, 1773, 3109, 3176, 3294, 3601, 3744
Zero-point energy: 65.4 kcal/mol
Entropy at 298.15 K (vibrations below 60 cm^-1 counted as 60): 409.0 J/(mol K)
Rotational constants (GHz): 3.375, 0.521, 0.484

NC(=O)c1cc(F)on1, C4H3FN2O2:

12
NC(=O)c1cc(F)on1 C4H3FN2O2
N -2.1181 0.3085 -0.8913
C -0.8236 0.0481 -1.1649
O -0.3687 -0.1317 -2.2768
C 0.0670 -0.0075 0.0323
C 1.4625 -0.2510 0.0250
C 1.7464 -0.1940 1.3422
F 2.8593 -0.3335 2.0032
O 0.6786 0.0523 2.0964
N -0.4142 0.1732 1.2385
H -2.4255 0.4275 0.0565
H -2.7725 0.3392 -1.6501
H 2.1088 -0.4309 -0.8110

Harmonic vibrations (cm^-1): 61, 146, 171, 261, 348, 366, 423, 537, 559, 635, 653, 678, 732, 784, 820, 964, 998, 1026, 1102, 1130, 1316, 1358, 1513, 1525, 1628, 1678, 1776, 3313, 3601, 3744
Zero-point energy: 48.4 kcal/mol
Entropy at 298.15 K (vibrations below 60 cm^-1 counted as 60): 364.0 J/(mol K)
Rotational constants (GHz): 4.724, 1.034, 0.848

NC(=O)c1ccno1, C4H4N2O2:

12
NC(=O)c1ccno1 C4H4N2O2
N -0.7066 -1.1643 1.8310
C -0.8601 -1.0305 0.4946
O -1.6193 -1.6928 -0.1833
C -0.0149 0.0188 -0.1275
C 0.0844 0.4274 -1.4147
C 1.0635 1.4506 -1.3523
N 1.5102 1.6387 -0.1363
O 0.8232 0.7247 0.6551
H -0.0469 -0.6054 2.3385
H -1.2361 -1.8744 2.3008
H -0.4590 0.0486 -2.2591
H 1.4616 2.0586 -2.1467

Harmonic vibrations (cm^-1): 75, 183, 193, 243, 403, 490, 544, 631, 645, 669, 776, 841, 920, 926, 936, 993, 1036, 1100, 1178, 1243, 1362, 1377, 1509, 1617, 1657, 1772, 3259, 3299, 3608, 3749
Zero-point energy: 53.2 kcal/mol
Entropy at 298.15 K (vibrations below 60 cm^-1 counted as 60): 345.7 J/(mol K)
Rotational constants (GHz): 5.286, 1.652, 1.258